# Isomers of C14H22N6O (calculated, isolated molecules, 298.15 K, machine-learned potential, ±0.3 kcal/mol)

| isomer | relative enthalpy (kcal/mol) |
| --- | --- |
| O=C(N[C@H]1CNc2n[nH]nc2C1)N[C@@H]1C[C@H]2CCCC[C@H]21 | 0.0 |
| O=C(N[C@H]1CNc2n[nH]nc2C1)N[C@H]1C[C@H]2CCCC[C@H]21 | 0.2 |
| O=C(N[C@H]1CNc2n[nH]nc2C1)N[C@H]1C[C@@H]2CCCC[C@@H]21 | 0.4 |
| O=C(N[C@H]1CNc2n[nH]nc2C1)N[C@H]1C[C@H]2CCCC[C@@H]21 | 4.7 |